Calculated reaction enthalpies from bond strengths (isolated molecules, 298.15 K, bond dissociation enthalpies in kJ/mol, ±2 kJ/mol)

C#CCC(=O)Nc1cccc(S)c1 + Br (hydrogen bromide) → C#CCBr + O=CNc1cccc(S)c1
Broken: C-C in C#CCC(=O)Nc1cccc(S)c1 324, Br-H in Br (hydrogen bromide) 365
Formed: C-Br in C#CCBr 237, C-H in O=CNc1cccc(S)c1 394
ΔH = 689 - 631 = 58 kJ/mol

CC(=O)Nc1cnccc1C + [H][H] (hydrogen) → CC(N)=O (acetamide) + Cc1ccncc1
Broken: N-C in CC(=O)Nc1cnccc1C 456, H-H in [H][H] (hydrogen) 435
Formed: N-H in CC(N)=O (acetamide) 467, C-H in Cc1ccncc1 473
ΔH = 891 - 940 = -49 kJ/mol